## Reaction enthalpies from bond strengths (calculated, isolated molecules, 298.15 K, bond dissociation enthalpies in kcal/mol, ±0.5 kcal/mol)

COOC(=O)CBr + chloromethane, CCl → bromomethane, CBr + COOC(=O)CCl
Broken: Br-C in COOC(=O)CBr 62.8, C-Cl in chloromethane, CCl 83.6
Formed: Br-C in bromomethane, CBr 70.2, C-Cl in COOC(=O)CCl 75.8
ΔH = 146.4 - 146.0 = 0.4 kcal/mol

CCCC(=O)NCC1CC1 + hydrogen, [H][H] → CCC(=O)NCC1CC1 + methane, C
Broken: C-C in CCCC(=O)NCC1CC1 90.5, H-H in hydrogen, [H][H] 104.1
Formed: C-H in CCC(=O)NCC1CC1 101.8, C-H in methane, C 104.7
ΔH = 194.6 - 206.5 = -11.9 kcal/mol

NC(=O)CC(=O)c1cccc(C2CC2)c1 + bromine, BrBr → bromocyclopropane, BrC1CC1 + NC(=O)CC(=O)c1cccc(Br)c1
Broken: C-C in NC(=O)CC(=O)c1cccc(C2CC2)c1 113.6, Br-Br in bromine, BrBr 46.0
Formed: C-Br in bromocyclopropane, BrC1CC1 77.5, C-Br in NC(=O)CC(=O)c1cccc(Br)c1 81.6
ΔH = 159.6 - 159.1 = 0.5 kcal/mol

NC(=O)CCCCC(=O)O + hydrogen fluoride, F → O=C(O)CCCCF + formamide, NC=O
Broken: C-C in NC(=O)CCCCC(=O)O 88.1, F-H in hydrogen fluoride, F 136.3
Formed: C-F in O=C(O)CCCCF 113.5, C-H in formamide, NC=O 93.8
ΔH = 224.4 - 207.3 = 17.1 kcal/mol

CC#CCC(OC)(OC)OC(C)=O + ammonia, N → CC#CCN + COC(OC)OC(C)=O
Broken: C-C in CC#CCC(OC)(OC)OC(C)=O 77.3, N-H in ammonia, N 107.2
Formed: C-N in CC#CCN 73.4, C-H in COC(OC)OC(C)=O 99.0
ΔH = 184.5 - 172.4 = 12.1 kcal/mol

FC(F)CCCC(F)F + hydrogen peroxide, OO → OCCC(F)F + OCC(F)F
Broken: C-C in FC(F)CCCC(F)F 91.6, O-O in hydrogen peroxide, OO 50.1
Formed: C-O in OCCC(F)F 94.6, C-O in OCC(F)F 95.8
ΔH = 141.7 - 190.4 = -48.7 kcal/mol